Calculated bonds broken and formed (gas phase, 298.15 K, bond dissociation enthalpies in kcal/mol, machine-learned potential, ±0.5 kcal/mol):

O=C(CCO)C1CC1 + hydrogen ([H][H]) → acetylcyclopropane (CC(=O)C1CC1) + methanol (CO); broken C-C in O=C(CCO)C1CC1 83.6, H-H in hydrogen ([H][H]) 104.1; formed C-H in acetylcyclopropane (CC(=O)C1CC1) 96.3, C-H in methanol (CO) 96.0; ΔH 187.7 - 192.3 = -4.6 kcal/mol

O=C(CCl)C1CC1 + hydrogen ([H][H]) → formylcyclopropane (O=CC1CC1) + chloromethane (CCl); broken C-C in O=C(CCl)C1CC1 80.4, H-H in hydrogen ([H][H]) 104.1; formed C-H in formylcyclopropane (O=CC1CC1) 89.6, C-H in chloromethane (CCl) 99.1; ΔH 184.5 - 188.7 = -4.2 kcal/mol

O=C(CF)C1CC1 + hydrogen chloride (Cl) → O=C(CF)C1CC1Cl + hydrogen ([H][H]); broken C-H in O=C(CF)C1CC1 109.6, Cl-H in hydrogen chloride (Cl) 103.0; formed C-Cl in O=C(CF)C1CC1Cl 91.4, H-H in hydrogen ([H][H]) 104.1; ΔH 212.6 - 195.5 = 17.1 kcal/mol

O=C(Oc1ccccc1)C1CC1 + hydrogen fluoride (F) → fluorobenzene (Fc1ccccc1) + carboxycyclopropane (O=C(O)C1CC1); broken C-O in O=C(Oc1ccccc1)C1CC1 100.5, F-H in hydrogen fluoride (F) 136.3; formed C-F in fluorobenzene (Fc1ccccc1) 126.6, O-H in carboxycyclopropane (O=C(O)C1CC1) 109.7; ΔH 236.8 - 236.3 = 0.5 kcal/mol

O=C(c1ccc(C(F)(F)F)cc1)C1CC1 + water (O) → OC(F)(F)F + O=C(c1ccccc1)C1CC1; broken C-C in O=C(c1ccc(C(F)(F)F)cc1)C1CC1 110.0, O-H in water (O) 118.6; formed C-O in OC(F)(F)F 114.6, C-H in O=C(c1ccccc1)C1CC1 112.8; ΔH 228.6 - 227.4 = 1.2 kcal/mol

O=C(c1ccc(Cl)cc1)C1CC1 + hydrogen sulfide (S) → O=C(S)c1ccc(Cl)cc1 + cyclopropane (C1CC1); broken C-C in O=C(c1ccc(Cl)cc1)C1CC1 95.7, S-H in hydrogen sulfide (S) 90.9; formed C-S in O=C(S)c1ccc(Cl)cc1 74.6, C-H in cyclopropane (C1CC1) 108.7; ΔH 186.6 - 183.3 = 3.3 kcal/mol